## Calculated tautomeric equilibria (gas phase, 298.15 K, ±0.6 kcal/mol)

tautomer A	tautomer B	ΔH (A to B) (kcal/mol)	ΔG (A to B) (kcal/mol)
CC(=O)OC1=C(O)CCC(C(=N)O)C1	CC(=O)OC1CC(C(N)=O)CCC1=O	-20.5	-20.9
CC(=O)OC1CC(=C(N)O)CC=C1O	CC(=O)OC1CC(C(N)=O)CCC1=O	-30.1	-31.0
CC(=O)OC1=C(O)CCC(C(N)=O)C1	CC(=O)OC1CC(C(N)=O)CCC1=O	-7.5	-8.4
CC(=O)OC1CC(=C(N)O)CCC1=O	CC(=O)OC1CC(C(N)=O)CCC1=O	-22.7	-23.2
CC(=O)OC1=C(O)CCC(=CO)C1	CC(=O)OC1CC(C=O)CCC1=O	-16.7	-16.3
C=C(O)OC1CC(C=O)CCC1=O	CC(=O)OC1CC(C=O)CCC1=O	-26.2	-27.4
CC(=O)OC1CC(C=O)CC=C1O	CC(=O)OC1CC(C=O)CCC1=O	-6.6	-6.9
CC(=O)OC1=C(O)CCC(C=O)C1	CC(=O)OC1CC(C=O)CCC1=O	-8.7	-8.6
C=C(O)OC1=C(O)CCC(CN)C1	CC(=O)OC1CC(CN)CCC1=O	-33.7	-34.0
C=C(O)OC1CC(CN)CC=C1O	CC(=O)OC1CC(CN)CCC1=O	-36.6	-37.5
CC(=O)OC1CC(CN)CC=C1O	CC(=O)OC1CC(CN)CCC1=O	-7.5	-7.8
C=C(O)OC1CC(CN)CCC1=O	CC(=O)OC1CC(CN)CCC1=O	-26.7	-27.7
CC(=O)OC1CC(CO)CC=C1O	CC(=O)OC1CC(CO)CCC1=O	-9.2	-9.4
CC(=O)OC1=C(O)CCC(CO)C1	CC(=O)OC1CC(CO)CCC1=O	-9.8	-9.4
C=C(O)OC1=C(O)CCC(CO)C1	CC(=O)OC1CC(CO)CCC1=O	-33.6	-33.8
C=C(O)OC1CC(CO)CC=C1O	CC(=O)OC1CC(CO)CCC1=O	-36.4	-37.1
CC(=O)OC1=C(O)CCC(S)C1	CC(=O)OC1CC(S)CCC1=O	-8.8	-8.9
C=C(O)OC1CC(S)CC=C1O	CC(=O)OC1CC(S)CCC1=O	-36.0	-36.8
C=C(O)OC1CC(S)CCC1=O	CC(=O)OC1CC(S)CCC1=O	-26.7	-27.8
C=C(O)OC1=C(O)CCC(S)C1	CC(=O)OC1CC(S)CCC1=O	-33.3	-33.6
C=C(O)OC1CC=C(O)C(C#N)C1	CC(=O)OC1CCC(=O)C(C#N)C1	-35.1	-35.8
CC(=O)OC1CCC(O)=C(C#N)C1	CC(=O)OC1CCC(=O)C(C#N)C1	-1.7	-1.1
C=C(O)OC1CCC(O)=C(C#N)C1	CC(=O)OC1CCC(=O)C(C#N)C1	-28.2	-28.3
CC(=O)OC1CC=C(O)C(C#N)C1	CC(=O)OC1CCC(=O)C(C#N)C1	-9.9	-9.1